## Heats of reaction (calculated, isolated molecules, 298.15 K, machine-learned potential, ±2 kJ/mol)

reaction	type	reaction enthalpy (kJ/mol)	ΔG (kJ/mol)	log10 K
OOCCCl + ClCl → OOC(Cl)CCl + Cl	chlorination of a saturated carbon	-132.5	-128.7	22.5
OOCCCl + C → CCOO + CCl	exchange of groups with methane	13.9	8.5	-1.5
OOCCCl + O → OCCOO + Cl	exchange of chlorine for hydroxyl	18.6	21.8	-3.8
OOCCCl → C=COO + Cl	loss of hydrogen chloride	51.7	8.9	-1.6
CSC(C)CC(C)=O + ClCl → CC(=O)CC(C)SCCl + Cl	chlorination of a saturated carbon	-117.4	-112.3	19.7
CSC(C)CC(C)=O + C → CC + CSC(C)CC=O	exchange of groups with methane	42.8	40.8	-7.2
CSC(C)CC(C)=O + CO → COC(C)(O)CC(C)SC	addition of methanol to the carbonyl group	-43.2	17.6	-3.1
CSC(C)CC(C)=O + CN → CN=C(C)CC(C)SC + O	imine formation with methylamine	2.7	7.7	-1.3
CC(Br)CCC1CC1 + ClCl → CC(Br)C(Cl)CC1CC1 + Cl	chlorination of a saturated carbon	-127.0	-124.6	21.8
CC(Br)CCC1CC1 → CC=CCC1CC1 + Br	loss of hydrogen bromide	74.1	26.4	-4.6
CC(Br)CCC1CC1 + Cl → CC(Cl)CCC1CC1 + Br	exchange of bromine for chlorine	6.1	6.3	-1.1
CC(Br)CCC1CC1 + C → CCBr + CCCC1CC1	exchange of groups with methane	24.6	13.5	-2.4
CNC1(CO)CCCN1 → CNC1(C=O)CCCN1 + [H][H]	loss of hydrogen from the alcohol	79.5	40.6	-7.1
CNC1(CO)CCCN1 + ClCl → CNC1(CO)NCCC1Cl + Cl	chlorination of a saturated carbon	-124.5	-120.9	21.2
CNC1(CO)CCCN1 + C → CNC1(C)CCCN1 + CO	exchange of groups with methane	35.9	27.3	-4.8
CNC1(CO)CCCN1 + ClCl → OCC1(NCCl)CCCN1 + Cl	chlorination of a saturated carbon	-140.4	-139.2	24.4
CCc1nc(C#N)co1 + ClCl → N#Cc1coc(CCCl)n1 + Cl	chlorination of a saturated carbon	-114.0	-113.0	19.8
CCc1nc(C#N)co1 + ClCl → CC(Cl)c1nc(C#N)co1 + Cl	chlorination of a saturated carbon	-111.9	-108.6	19.0
CCc1nc(C#N)co1 + O[N+](=O)[O-] → CCc1nc(C#N)c([N+](=O)[O-])o1 + O	nitration of the aromatic ring with nitric acid	-77.7	-72.7	12.7
CCc1nc(C#N)co1 + C → C#N + CCc1nc(C)co1	exchange of groups with methane	20.0	17.3	-3.0
BrC1NCCO1 + ClCl → ClC1(Br)NCCO1 + Cl	chlorination of a saturated carbon	-107.5	-104.3	18.3
BrC1NCCO1 + ClCl → ClC1COC(Br)N1 + Cl	chlorination of a saturated carbon	-125.1	-122.7	21.5
BrC1NCCO1 + Cl → ClC1NCCO1 + Br	exchange of bromine for chlorine	8.9	9.4	-1.6
BrC1NCCO1 + N → NC1NCCO1 + Br	exchange of bromine for amino	11.1	15.5	-2.7
O=P(O)(O)OC=CCO + BrBr → O=P(O)(O)OC(Br)C(Br)CO	addition of bromine to the C=C bond	-110.8	-59.9	10.5
O=P(O)(O)OC=CCO → O=CC=COP(=O)(O)O + [H][H]	loss of hydrogen from the alcohol	69.9	34.0	-6.0
O=P(O)(O)OC=CCO + ClCl → O=P(O)(O)OC=CC(O)Cl + Cl	chlorination of a saturated carbon	-124.6	-128.3	22.5
O=P(O)(O)OC=CCO + Cl → O=P(O)(O)OCC(Cl)CO	addition of hydrogen chloride to the C=C bond	-67.7	-23.4	4.1
CSc1cnns1 + ClCl → ClCSc1cnns1 + Cl	chlorination of a saturated carbon	-104.4	-102.1	17.9
CSc1cnns1 + ClCl → CSc1snnc1Cl + Cl	chlorination of the aromatic ring	-107.4	-105.6	18.5
CSc1cnns1 + OO → CS(=O)c1cnns1 + O	oxidation of the sulfur atom with hydrogen peroxide	-196.6	-190.8	33.4
CSc1cnns1 + O[N+](=O)[O-] → CSc1snnc1[N+](=O)[O-] + O	nitration of the aromatic ring with nitric acid	-84.7	-78.6	13.8
CSCC(=O)OCF + OO → CS(=O)CC(=O)OCF + O	oxidation of the sulfur atom with hydrogen peroxide	-213.3	-206.0	36.1
CSCC(=O)OCF + C → CCSC + O=COCF	exchange of groups with methane	37.3	28.4	-5.0
CSCC(=O)OCF + ClCl → O=C(CSCCl)OCF + Cl	chlorination of a saturated carbon	-112.7	-108.3	19.0
CSCC(=O)OCF + ClCl → CSC(Cl)C(=O)OCF + Cl	chlorination of a saturated carbon	-104.1	-101.0	17.7
CSNC(N)=O + ClCl → NC(=O)NSCCl + Cl	chlorination of a saturated carbon	-110.2	-107.6	18.9
CSNC(N)=O + O → CSN + NC(=O)O	hydrolysis of the C(=O)-N bond	14.4	9.0	-1.6
CSNC(N)=O + O → CSNC(=O)O + N	hydrolysis of the C(=O)-N bond	11.5	11.3	-2.0
C#CC=CCC + Br → C#CC(Br)CCC	addition of hydrogen bromide to the C=C bond	-48.9	-4.5	0.8
C#CC=CCC + [H][H] → C#CCCCC	hydrogenation of the C=C bond	-109.8	-73.2	12.8
C#CC=CCC + Br → C#CCC(Br)CC	addition of hydrogen bromide to the C=C bond	-64.1	-18.5	3.2
C#CC=CCC + O → C#CC(O)CCC	addition of water to the C=C bond	-21.7	24.5	-4.3
CN(C)CC(Br)CO → CN(C)CC(Br)C=O + [H][H]	loss of hydrogen from the alcohol	91.8	51.4	-9.0
CN(C)CC(Br)CO → CN(C)C=CCO + Br	loss of hydrogen bromide	63.7	14.4	-2.5
CN(C)CC(Br)CO + ClCl → CN(C)C(Cl)C(Br)CO + Cl	chlorination of a saturated carbon	-130.2	-128.6	22.5
CN(C)CC(Br)CO + C → CC(Br)CN(C)C + CO	exchange of groups with methane	35.1	23.4	-4.1